A distorted molecule, computed positions (Å) and forces (eV/Å, ±0.009). Atoms in the order of the SMILES, hydrogens last

COC(=O)[C@@H]1C=CCC[C@H]1[S@@](C)=O

Energy above the relaxed shape: 0.16 eV

| atom | x (Å) | y (Å) | z (Å) | Fx (eV/Å) | Fy (eV/Å) | Fz (eV/Å) |
| --- | --- | --- | --- | --- | --- | --- |
| C1 | -3.01 | 0.09 | -2.78 | -0.01 | -0.01 | -0.03 |
| O2 | -1.85 | -0.51 | -2.20 | 0.00 | 0.00 | -0.01 |
| C3 | -1.38 | 0.13 | -1.12 | 0.03 | -0.02 | 0.00 |
| O4 | -1.87 | 1.13 | -0.66 | -0.02 | 0.03 | 0.02 |
| C5 | -0.17 | -0.59 | -0.55 | -0.02 | 0.02 | 0.01 |
| C6 | -0.62 | -1.86 | 0.11 | 0.00 | 0.01 | 0.02 |
| C7 | -0.19 | -2.25 | 1.31 | -0.03 | -0.02 | -0.01 |
| C8 | 0.81 | -1.48 | 2.12 | 0.02 | 0.00 | 0.04 |
| C9 | 1.56 | -0.47 | 1.26 | 0.04 | 0.00 | 0.01 |
| C10 | 0.59 | 0.32 | 0.41 | -0.01 | 0.01 | 0.01 |
| S11 | 1.45 | 1.58 | -0.60 | 0.09 | 0.06 | -0.05 |
| C12 | 1.73 | 2.78 | 0.71 | 1.32 | 1.77 | -1.05 |
| O13 | 2.77 | 1.00 | -0.96 | -0.04 | 0.00 | 0.01 |
| H14 | -3.25 | -0.52 | -3.65 | 0.00 | 0.01 | 0.02 |
| H15 | -2.81 | 1.11 | -3.07 | 0.00 | 0.00 | 0.00 |
| H16 | -3.83 | 0.08 | -2.07 | 0.00 | 0.00 | 0.00 |
| H17 | 0.48 | -0.84 | -1.40 | 0.01 | 0.00 | -0.01 |
| H18 | -1.33 | -2.47 | -0.44 | 0.01 | -0.01 | 0.00 |
| H19 | -0.58 | -3.17 | 1.74 | 0.00 | 0.01 | -0.01 |
| H20 | 1.52 | -2.18 | 2.57 | -0.01 | 0.01 | -0.01 |
| H21 | 0.31 | -0.98 | 2.95 | 0.01 | -0.01 | -0.02 |
| H22 | 2.26 | -0.98 | 0.60 | -0.01 | 0.00 | 0.00 |
| H23 | 2.16 | 0.19 | 1.89 | -0.01 | -0.01 | 0.00 |
| H24 | -0.14 | 0.86 | 1.03 | 0.00 | -0.01 | 0.00 |
| H25 | 2.38 | 3.65 | 0.22 | -1.46 | -1.98 | 1.11 |
| H26 | 2.29 | 2.31 | 1.52 | 0.07 | 0.06 | -0.02 |
| H27 | 0.77 | 3.16 | 1.04 | 0.01 | 0.08 | -0.03 |